Calculated geometry of CSN1CCC(Br)CC1, C6H12BrNS (isolated molecules, Å, at the energy minimum)

21
CSN1CCC(Br)CC1 C6H12BrNS
C 0.00 -0.32 -3.07
S 0.84 1.01 -2.17
N 0.51 0.70 -0.54
C -0.89 0.84 -0.15
C -1.00 0.89 1.37
C -0.37 -0.35 1.97
Br -0.47 -0.28 3.92
C 1.06 -0.50 1.52
C 1.12 -0.51 -0.01
H 0.21 -0.12 -4.13
H 0.40 -1.30 -2.82
H -1.07 -0.30 -2.92
H -1.49 0.00 -0.53
H -1.27 1.76 -0.59
H -0.48 1.78 1.74
H -2.05 0.97 1.66
H -0.95 -1.23 1.71
H 1.49 -1.42 1.91
H 1.65 0.34 1.89
H 0.60 -1.41 -0.38
H 2.15 -0.55 -0.35

Rotational constants (GHz): 3.465, 0.353, 0.340